# Enthalpies of isomers, calculated (gas phase, 298.15 K)

## C10H17NO (±0.2 kcal/mol)

isomer	enthalpy above the lowest of these (kcal/mol)
C1C[C@H]2CCO[C@]23CNC[C@@H]3C1	0.0
C1C[C@H]2CCO[C@]23CNC[C@H]3C1	3.1
C1C[C@H]2CCO[C@@]23CNC[C@H]3C1	3.9
C1C[C@H]2CCO[C@@]23CNC[C@@H]3C1	27.5

## C10H13NO4S (±0.7 kcal/mol)

isomer	enthalpy above the lowest of these (kcal/mol)
Cc1ccc([C@H](NS(C)(=O)=O)C(=O)O)cc1	0.0
CS(=O)(=O)[C@H](CO)NC(=O)c1ccccc1	7.4
COCNC(=O)c1cccc(S(C)(=O)=O)c1	20.8
CO[C@H](NC(=O)c1ccccc1)S(C)(=O)=O	21.9
COc1ccc([C@H](N[S@@](C)=O)C(=O)O)cc1	25.6
COc1ccc(N[C@H](C(=O)O)[S@@](C)=O)cc1	27.4

## C11H19ClF3NO3SSi (±0.3 kcal/mol)

isomer	enthalpy above the lowest of these (kcal/mol)
CS[C@H]1C[C@@](OC(F)(F)F)(/C(=N/O)[Si](C)(C)C)OC[C@@H]1Cl	0.0
CS[C@H]1C[C@](OC(F)(F)F)(/C(=N/O)[Si](C)(C)C)OC[C@@H]1Cl	2.7
CS[C@H]1C[C@](OC(F)(F)F)(/C(=N\O)[Si](C)(C)C)OC[C@H]1Cl	3.7
CS[C@H]1C[C@](OC(F)(F)F)(/C(=N/O)[Si](C)(C)C)OC[C@H]1Cl	4.2